Bond dissociation enthalpy by substituent (computed, isolated molecules, 298.15 K, from a machine-learned potential, ±2 kJ/mol)

substituent	molecule	product	bond dissociation enthalpy (kJ/mol)
vinyl	C=CCC(OC)(OC)N(C)C	C=CC[C](OC)N(C)C + C[O]	366.9
trimethylsilyl	COC(C[Si](C)(C)C)(OC)N(C)C	C[O] + CO[C](C[Si](C)(C)C)N(C)C	358.0
nitro	COC(C[N+](=O)[O-])(OC)N(C)C	C[O] + CO[C](C[N+](=O)[O-])N(C)C	353.9
cyclobutyl	COC(CC1CCC1)(OC)N(C)C	C[O] + CO[C](CC1CCC1)N(C)C	366.2
trifluoromethoxy	COC(COC(F)(F)F)(OC)N(C)C	C[O] + CO[C](COC(F)(F)F)N(C)C	361.2
H	COC(C)(OC)N(C)C	C[O] + CO[C](C)N(C)C	370.9